A distorted molecule, calculated forces (meV/Å, ±9) and positions (Å). Atoms in the order of the SMILES, hydrogens last

# C#CSC

Energy above the relaxed shape: 110 meV

atom,Fx (meV/Å),Fy (meV/Å),Fz (meV/Å),x (Å),y (Å),z (Å)
C1,371,-1365,-656,-1.295,1.780,0.537
C2,-107,-236,-68,-1.049,0.706,0.032
S3,-392,480,140,-0.803,-0.824,-0.665
C4,-451,-1776,2100,0.930,-1.039,-0.276
H5,-260,1225,538,-1.448,2.727,0.912
H6,1021,1111,-805,1.498,-0.289,-0.719
H7,-203,25,-1314,1.086,-1.037,0.845
H8,21,537,63,1.189,-2.044,-0.651

Bond to hydrogen, length, relaxed length, force on H away from its neighbour:
C1–H5 1.030 1.061 1361
C4–H6 1.040 1.085 1702
C4–H7 1.132 1.085 -1329
C4–H8 1.104 1.088 -506